**Conformers, calculated (isolated molecules, atoms numbered as in the SMILES, hydrogens last, from a machine-learned potential, ±0.004 eV)**

**FC[C@H](Cl)c1ccc(F)cc1**

conformer: shape | energy above the lowest (eV)
- 1: F1-C2-C3-Cl4 -176°; C2-C3-C5-C6 -115° | 0.000
- 2: F1-C2-C3-Cl4 65°; C2-C3-C5-C6 -108° | 0.041

**CC(=O)COC(=O)c1cccc(C2CC2)c1**

- 1: C1-C2-C4-O5 -6°; C2-C4-O5-C6 -78°; C4-O5-C6-O7 1°; O5-C6-C8-C9 0°; C11-C12-C13-C14 146° | 0.000
- 2: C1-C2-C4-O5 170°; C2-C4-O5-C6 -72°; C4-O5-C6-O7 -5°; O5-C6-C8-C9 -5°; C11-C12-C13-C14 35° | 0.014
- 3: C1-C2-C4-O5 -170°; C2-C4-O5-C6 72°; C4-O5-C6-O7 5°; O5-C6-C8-C9 -175°; C11-C12-C13-C14 -34° | 0.017
- 4: C1-C2-C4-O5 172°; C2-C4-O5-C6 -72°; C4-O5-C6-O7 -5°; O5-C6-C8-C9 179°; C11-C12-C13-C14 63° | 0.055
- 5: C1-C2-C4-O5 169°; C2-C4-O5-C6 -71°; C4-O5-C6-O7 -5°; O5-C6-C8-C9 177°; C11-C12-C13-C14 -127° | 0.057

**CC(C)(C)c1cc([C@H](Cl)Oc2ncno2)ncn1**

- 1: C1-C2-C5-C6 119°; C6-C7-C8-Cl9 88°; C7-C8-O10-C11 -161°; C8-O10-C11-N12 9° | 0.000
- 2: C1-C2-C5-C6 -123°; C6-C7-C8-Cl9 90°; C7-C8-O10-C11 -77°; C8-O10-C11-N12 -3° | 0.058
- 3: C1-C2-C5-C6 1°; C6-C7-C8-Cl9 -105°; C7-C8-O10-C11 -160°; C8-O10-C11-N12 8° | 0.101

**COc1nc2cc(C(F)(F)F)ccc2s1**

- 1: C1-O2-C3-N4 0°; C6-C7-C8-F9 33° | 0.000
- 2: C1-O2-C3-N4 -180°; C6-C7-C8-F9 -87° | 0.168

**CC(=O)CSC[N+](=O)[O-]**

- 1: C1-C2-C4-S5 -167°; C2-C4-S5-C6 52°; C4-S5-C6-N7 65°; S5-C6-N7-O8 -77° | 0.000
- 2: C1-C2-C4-S5 89°; C2-C4-S5-C6 67°; C4-S5-C6-N7 83°; S5-C6-N7-O8 -37° | 0.005
- 3: C1-C2-C4-S5 -84°; C2-C4-S5-C6 -56°; C4-S5-C6-N7 90°; S5-C6-N7-O8 173° | 0.029

**CN(/C=C\c1cccs1)CCl**

- 1: C1-N2-C3-C4 -160°; C3-C4-C5-C6 17°; C1-N2-C10-Cl11 -65° | 0.000
- 2: C1-N2-C3-C4 -10°; C3-C4-C5-C6 -53°; C1-N2-C10-Cl11 74° | 0.001
- 3: C1-N2-C3-C4 -34°; C3-C4-C5-C6 -45°; C1-N2-C10-Cl11 -71° | 0.021
- 4: C1-N2-C3-C4 167°; C3-C4-C5-C6 -97°; C1-N2-C10-Cl11 -70° | 0.034
- 5: C1-N2-C3-C4 -176°; C3-C4-C5-C6 37°; C1-N2-C10-Cl11 77° | 0.129